## Electron affinities of radicals, calculated (isolated molecules, 298.15 K, machine-learned potential, ±0.5 kcal/mol)

radical	anion	electron affinity (kcal/mol)
C#C[C](N)C(=O)NCC(C)C	C#C[C-](N)C(=O)NCC(C)C	30.4
C#C[C](N)C(=O)NCC(F)(F)F	C#C[C-](N)C(=O)NCC(F)(F)F	35.9
C#CC([NH])C(=O)NCC(C)C	C#CC([NH-])C(=O)NCC(C)C	42.6
C#CC(N)C(=O)[N]CC(C)C	C#CC(N)C(=O)[N-]CC(C)C	69.7
[C]#CC(N)C(=O)NCC(C)C	[C-]#CC(N)C(=O)NCC(C)C	83.2
C#CC(N)C(=O)[N]CC(F)(F)F	C#CC(N)C(=O)[N-]CC(F)(F)F	83.7
[C]#CC(N)C(=O)NCC(F)(F)F	[C-]#CC(N)C(=O)NCC(F)(F)F	87.2